## Bond lengths and angles, computed (isolated molecules, atoms numbered as in the SMILES, hydrogens last)

### C(=C\[C@H]1C[C@@H]1Oc1ccccc1)/c1ccco1

bond: length (Å)
- C1=C2: 1.341
- C2-C3: 1.467
- C3-C4: 1.519
- C4-C5: 1.481
- C5-O6: 1.395
- O6-C7: 1.369
- C7:C8: 1.392
- C8:C9: 1.395
- C9:C10: 1.387
- C10:C11: 1.394
- C11:C12: 1.386
- C1-C13: 1.443
- C13:C14: 1.363
- C14:C15: 1.430
- C15:C16: 1.355
- C16:O17: 1.360
- C5-C3: 1.509
- C12:C7: 1.394
- O17:C13: 1.364

angle: value (degrees)
- C2-C1-C13: 124.7
- C1-C2-C3: 123.7
- C2-C3-C4: 120.5
- C2-C3-C5: 119.2
- C4-C3-C5: 58.6
- C3-C4-C5: 60.4
- C4-C5-O6: 115.8
- C4-C5-C3: 61.1
- O6-C5-C3: 118.3
- C5-O6-C7: 116.1
- O6-C7-C8: 123.9
- O6-C7-C12: 115.7
- C8-C7-C12: 120.4
- C7-C8-C9: 119.1

### Cc1ccc(CC=C=O)cc1

bond: length (Å)
- C1-C2: 1.503
- C2:C3: 1.394
- C3:C4: 1.390
- C4:C5: 1.393
- C5-C6: 1.505
- C6-C7: 1.514
- C7=C8: 1.315
- C8=O9: 1.163
- C5:C10: 1.394
- C10:C11: 1.389
- C11:C2: 1.394

angle: value (degrees)
- C1-C2-C3: 121.0
- C1-C2-C11: 120.9
- C3-C2-C11: 118.1
- C2-C3-C4: 121.0
- C3-C4-C5: 120.8
- C4-C5-C6: 120.9
- C4-C5-C10: 118.4
- C6-C5-C10: 120.6
- C5-C6-C7: 111.9
- C6-C7-C8: 122.1
- C7-C8-O9: 179.6
- C5-C10-C11: 120.8
- C10-C11-C2: 121.0